Calculated vibrations of O=C(C[C@@H]1CCCOC1)n1cc2nnccc2n1, C12H14N4O2 (gas phase, harmonic)

Frequencies (harmonic, cm-1): 23, 39, 56, 90, 101, 135, 194, 231, 249, 253, 259, 306, 361, 399, 424, 432, 459, 470, 542, 549, 602, 604, 622, 644, 645, 754, 784, 816, 835, 836, 847, 871, 879, 902, 952, 958, 962, 988, 993, 1000, 1002, 1047, 1061, 1108, 1129, 1148, 1162, 1172, 1192, 1202, 1233, 1245, 1268, 1272, 1300, 1313, 1315, 1334, 1352, 1384, 1388, 1389, 1395, 1414, 1428, 1433, 1447, 1457, 1485, 1495, 1500, 1513, 1525, 1562, 1641, 1815, 2957, 2976, 3006, 3041, 3042, 3053, 3086, 3091, 3092, 3097, 3112, 3207, 3223, 3294
Zero-point energy: 7.034 eV
Entropy at 298.15 K (vibrations below 60 cm^-1 counted as 60): 508.7 J/(mol K)
Rotational constants (GHz): 1.543, 0.159, 0.150